Calculated proton affinities of CC(C)CNS(=O)(=O)CN (isolated molecules, 298.15 K, ±0.5 kcal/mol)

| ion formed | atom | proton affinity (kcal/mol) |
| --- | --- | --- |
| CC(C)CNS(=O)(=O)C[NH3+] | N | 210.2 |
| CC(C)CNS(=O)(=[OH+])CN | O | 200.0 |